# Computed reaction thermochemistry (gas phase, 298.15 K, from a machine-learned potential, ±0.8 kcal/mol)

reaction                                                                           type                                             ΔH (kcal/mol)  Gibbs energy of reaction (kcal/mol)
COC(=O)c1cnc(C(C)=O)cn1 + CO ⇌ COC(=O)c1cnc(C(C)(O)OC)cn1                          addition of methanol to the carbonyl group       -9.5           4.1
COC(=O)c1cnc(C(C)=O)cn1 + O[N+](=O)[O-] ⇌ COC(=O)c1ncc(C(C)=O)nc1[N+](=O)[O-] + O  nitration of the aromatic ring with nitric acid  -21.0          -19.5
COC(=O)c1cnc(C(C)C)cn1 + ClCl ⇌ COC(=O)c1cnc(C(C)C)c(Cl)n1 + Cl                    chlorination of the aromatic ring                -29.4          -28.7
COC(=O)c1cnc(C(C)C)cn1 + O ⇌ CC(C)c1cnc(C(=O)O)cn1 + CO                            hydrolysis of the C(=O)-O bond                   2.7            1.8
COC(=O)c1cnc(C(F)(F)F)cn1 + ClCl ⇌ O=C(OCCl)c1cnc(C(F)(F)F)cn1 + Cl                chlorination of a saturated carbon               -28.0          -27.0